Conformers, calculated (gas phase, atoms numbered as in the SMILES, hydrogens last, ±0.004 eV)

Nc1cnc(S(=O)(=O)N[C@@H]2CCC[C@@H](C(F)(F)F)C2)cn1

conformer  shape                                                                                                                                       relative energy (eV)
1          H22-N1-C2-C3 -21°; N4-C5-S6-O7 -165°; C5-S6-N9-C10 -77°; S6-N9-C10-C11 -162°; C13-C14-C15-F16 -60°; N9 on C10 axial; C15 on C14 equatorial  0.000
2          H22-N1-C2-C3 -167°; N4-C5-S6-O7 163°; C5-S6-N9-C10 60°; S6-N9-C10-C11 -145°; C13-C14-C15-F16 -55°; N9 on C10 equatorial; C15 on C14 axial   0.100
3          H22-N1-C2-C3 166°; N4-C5-S6-O7 169°; C5-S6-N9-C10 -72°; S6-N9-C10-C11 -120°; C13-C14-C15-F16 -177°; N9 on C10 equatorial; C15 on C14 axial  0.116
4          H22-N1-C2-C3 -166°; N4-C5-S6-O7 -71°; C5-S6-N9-C10 68°; S6-N9-C10-C11 86°; C13-C14-C15-F16 -59°; N9 on C10 axial; C15 on C14 equatorial     0.233
5          H22-N1-C2-C3 -21°; N4-C5-S6-O7 164°; C5-S6-N9-C10 61°; S6-N9-C10-C11 -150°; C13-C14-C15-F16 -175°                                           0.266

O=C(Cc1ccncc1)SCOc1ccccc1

conformer  shape                                                                                              relative energy (eV)
1          O1-C2-C3-C4 -89°; C2-C3-C4-C5 -96°; O1-C2-S10-C11 20°; C2-S10-C11-O12 67°; S10-C11-O12-C13 60°     0.000
2          O1-C2-C3-C4 -112°; C2-C3-C4-C5 48°; O1-C2-S10-C11 15°; C2-S10-C11-O12 64°; S10-C11-O12-C13 64°     0.038
3          O1-C2-C3-C4 84°; C2-C3-C4-C5 -63°; O1-C2-S10-C11 -3°; C2-S10-C11-O12 -174°; S10-C11-O12-C13 79°    0.080
4          O1-C2-C3-C4 81°; C2-C3-C4-C5 111°; O1-C2-S10-C11 -1°; C2-S10-C11-O12 178°; S10-C11-O12-C13 -179°   0.137
5          O1-C2-C3-C4 82°; C2-C3-C4-C5 105°; O1-C2-S10-C11 -2°; C2-S10-C11-O12 -179°; S10-C11-O12-C13 -179°  0.137